**Vibrations, computed (gas phase, harmonic)**

**C#C[C@@H]1C[C@@H](C(=O)O)C[C@@H]1/C(F)=N/C[C@@]1(O)CCCC[C@H]1Cl, C16H21ClFNO3**

Frequencies (harmonic, cm-1): 11, 20, 29, 39, 44, 51, 82, 98, 120, 142, 163, 176, 194, 232, 241, 245, 270, 283, 296, 332, 344, 359, 367, 390, 416, 446, 487, 505, 519, 532, 543, 579, 608, 627, 637, 650, 668, 684, 718, 722, 745, 756, 789, 824, 830, 847, 862, 868, 906, 922, 939, 940, 954, 989, 993, 1022, 1045, 1050, 1055, 1070, 1090, 1096, 1109, 1133, 1149, 1168, 1172, 1184, 1186, 1199, 1207, 1241, 1258, 1258, 1274, 1291, 1298, 1300, 1304, 1322, 1323, 1339, 1348, 1351, 1371, 1378, 1386, 1395, 1397, 1408, 1425, 1453, 1476, 1479, 1485, 1491, 1496, 1498, 1506, 1799, 1813, 2173, 3040, 3042, 3046, 3049, 3049, 3051, 3056, 3084, 3088, 3088, 3089, 3091, 3097, 3102, 3102, 3122, 3138, 3146, 3456, 3741, 3765
Zero-point energy: 932 kJ/mol
Entropy at 298.15 K (vibrations below 60 cm^-1 counted as 60): 639.9 J/(mol K)
Rotational constants (GHz): 0.528, 0.128, 0.123

**C#C[C@@H]1C[C@@H](C(=O)O)C[C@@H]1/C(F)=N/C[C@]1(O)CCCC[C@@H]1Cl, C16H21ClFNO3**

Frequencies (harmonic, cm-1): 11, 17, 29, 33, 37, 46, 74, 98, 116, 145, 164, 178, 186, 214, 243, 252, 269, 278, 288, 330, 343, 364, 371, 392, 423, 450, 488, 505, 513, 532, 554, 561, 600, 623, 644, 656, 658, 675, 718, 726, 740, 753, 783, 826, 830, 853, 863, 866, 908, 922, 940, 942, 955, 990, 996, 1021, 1044, 1048, 1056, 1070, 1090, 1098, 1109, 1136, 1149, 1169, 1171, 1181, 1185, 1201, 1210, 1242, 1256, 1258, 1275, 1288, 1298, 1300, 1305, 1323, 1323, 1339, 1347, 1351, 1371, 1378, 1387, 1396, 1397, 1406, 1423, 1452, 1476, 1479, 1485, 1493, 1496, 1500, 1506, 1797, 1814, 2172, 3040, 3041, 3044, 3045, 3049, 3051, 3053, 3085, 3088, 3089, 3091, 3097, 3098, 3100, 3103, 3123, 3138, 3146, 3460, 3748, 3768
Zero-point energy: 931 kJ/mol
Entropy at 298.15 K (vibrations below 60 cm^-1 counted as 60): 642.7 J/(mol K)
Rotational constants (GHz): 0.473, 0.122, 0.113

**C#C[C@@H]1C[C@@H](C(C)(C)COCC)[C@@H]1N, C12H21NO**

Frequencies (harmonic, cm-1): 32, 45, 64, 68, 109, 125, 150, 167, 196, 234, 240, 251, 263, 266, 284, 313, 321, 341, 381, 388, 464, 496, 526, 551, 606, 636, 643, 666, 776, 820, 824, 855, 884, 913, 918, 949, 957, 978, 996, 1017, 1029, 1053, 1068, 1081, 1129, 1153, 1156, 1174, 1174, 1192, 1195, 1236, 1249, 1260, 1267, 1286, 1306, 1311, 1318, 1352, 1383, 1392, 1402, 1411, 1420, 1438, 1452, 1488, 1492, 1496, 1498, 1508, 1513, 1514, 1521, 1536, 1665, 2162, 2957, 2979, 2993, 3010, 3028, 3031, 3049, 3055, 3067, 3074, 3086, 3100, 3107, 3114, 3126, 3129, 3134, 3137, 3461, 3491, 3578
Zero-point energy: 818 kJ/mol
Entropy at 298.15 K (vibrations below 60 cm^-1 counted as 60): 535.1 J/(mol K)
Rotational constants (GHz): 0.842, 0.459, 0.359

**C#C[C@@H]1C[C@H](C(C)(C)COCC)[C@H]1N, C12H21NO**

Frequencies (harmonic, cm-1): 21, 44, 70, 72, 117, 121, 137, 187, 209, 218, 242, 252, 258, 271, 291, 302, 316, 326, 377, 418, 463, 491, 523, 542, 570, 589, 638, 642, 758, 818, 825, 859, 883, 915, 945, 956, 964, 980, 1005, 1028, 1038, 1064, 1070, 1092, 1113, 1152, 1168, 1174, 1182, 1191, 1204, 1235, 1240, 1254, 1273, 1288, 1307, 1317, 1324, 1361, 1384, 1392, 1400, 1412, 1420, 1441, 1456, 1492, 1492, 1495, 1501, 1508, 1510, 1513, 1520, 1535, 1654, 2163, 2964, 2983, 3018, 3022, 3027, 3033, 3041, 3047, 3054, 3069, 3077, 3097, 3104, 3116, 3122, 3127, 3131, 3139, 3463, 3497, 3587
Zero-point energy: 818 kJ/mol
Entropy at 298.15 K (vibrations below 60 cm^-1 counted as 60): 534.5 J/(mol K)
Rotational constants (GHz): 1.064, 0.395, 0.330

**C#C[C@@H]1C[C@@H]([C@@](C)(Cl)CNC)CCC[C@@H]1NN/C=N/O, C14H25ClN4O**

Frequencies (harmonic, cm-1): 15, 26, 44, 58, 64, 97, 109, 124, 136, 148, 160, 177, 203, 217, 230, 235, 248, 260, 285, 295, 306, 309, 320, 334, 340, 369, 379, 410, 445, 460, 491, 520, 540, 560, 576, 585, 629, 644, 652, 658, 767, 787, 795, 825, 833, 881, 898, 906, 935, 955, 965, 992, 996, 1000, 1011, 1024, 1049, 1058, 1075, 1084, 1106, 1131, 1143, 1156, 1173, 1176, 1194, 1205, 1213, 1231, 1240, 1257, 1278, 1287, 1300, 1304, 1314, 1322, 1343, 1358, 1370, 1373, 1379, 1394, 1398, 1410, 1416, 1420, 1442, 1461, 1484, 1491, 1492, 1494, 1498, 1502, 1505, 1511, 1514, 1523, 1525, 1549, 1714, 2166, 2959, 2972, 2994, 3028, 3040, 3041, 3047, 3054, 3055, 3057, 3073, 3073, 3092, 3097, 3103, 3112, 3121, 3125, 3143, 3148, 3442, 3462, 3519, 3604, 3856
Zero-point energy: 1026 kJ/mol
Entropy at 298.15 K (vibrations below 60 cm^-1 counted as 60): 643.8 J/(mol K)
Rotational constants (GHz): 0.526, 0.151, 0.146

**C#C[C@@H]1C[C@@H]([C@@](C)(Cl)CNC)CCC[C@@H]1NN/C=N\O, C14H25ClN4O**

Frequencies (harmonic, cm-1): 35, 44, 49, 74, 88, 95, 98, 114, 122, 144, 152, 174, 200, 217, 244, 248, 255, 276, 288, 299, 303, 312, 337, 343, 354, 367, 376, 407, 427, 480, 500, 537, 575, 593, 616, 626, 641, 660, 690, 700, 724, 741, 799, 833, 839, 850, 875, 898, 913, 928, 934, 946, 952, 994, 1011, 1036, 1047, 1068, 1091, 1108, 1122, 1143, 1154, 1168, 1182, 1189, 1201, 1206, 1215, 1224, 1251, 1259, 1269, 1288, 1307, 1323, 1328, 1330, 1336, 1352, 1357, 1371, 1382, 1388, 1395, 1399, 1412, 1418, 1421, 1461, 1475, 1486, 1488, 1491, 1496, 1500, 1501, 1504, 1511, 1515, 1525, 1528, 1720, 2161, 2941, 2971, 3016, 3032, 3036, 3037, 3041, 3044, 3047, 3054, 3057, 3073, 3079, 3085, 3097, 3098, 3126, 3126, 3157, 3201, 3456, 3484, 3530, 3593, 3860
Zero-point energy: 1027 kJ/mol
Entropy at 298.15 K (vibrations below 60 cm^-1 counted as 60): 640.1 J/(mol K)
Rotational constants (GHz): 0.539, 0.139, 0.126